Reaction energies (computed, gas phase, 298.15 K, ±0.6 kcal/mol)

reaction	type	heat of reaction (kcal/mol)	ΔG (kcal/mol)	log10 K
OCCc1cnc[nH]1 + O[N+](=O)[O-] (nitric acid) -> O=[N+]([O-])c1nc[nH]c1CCO + O (water)	nitration of the aromatic ring with nitric acid	-29.9	-28.2	20.6
OCCc1cnc[nH]1 + ClCl (chlorine) -> OCC(Cl)c1cnc[nH]1 + Cl (hydrogen chloride)	chlorination of a saturated carbon	-30.4	-29.4	21.5
Oc1cnc[nH]1 + O[N+](=O)[O-] (nitric acid) -> O=[N+]([O-])c1nc[nH]c1O + O (water)	nitration of the aromatic ring with nitric acid	-35.7	-33.4	24.5
Oc1cnc[nH]1 + O[N+](=O)[O-] (nitric acid) -> O=[N+]([O-])c1ncc(O)[nH]1 + O (water)	nitration of the aromatic ring with nitric acid	-27.5	-26.0	19.0
Sc1cnc[nH]1 + O[N+](=O)[O-] (nitric acid) -> O=[N+]([O-])c1ncc(S)[nH]1 + O (water)	nitration of the aromatic ring with nitric acid	-25.6	-24.4	17.8
Sc1cnc[nH]1 + ClCl (chlorine) -> Sc1cnc(Cl)[nH]1 + Cl (hydrogen chloride)	chlorination of the aromatic ring	-27.3	-26.8	19.7